Enthalpies of homolysis (calculated, gas phase, 298.15 K, machine-learned potential, ±0.019 eV)

**O=Cc1ccsn1**

bond: radicals formed | enthalpy of homolysis (eV)
C-C: [CH]=O + [c]1ccsn1 | 4.192
C-H: O=[C]c1ccsn1 + [H] | 4.036
C-H: O=Cc1[c]csn1 + [H] | 5.127
C-H: O=Cc1c[c]sn1 + [H] | 5.087

**O=Cc1cn[nH]c1**

C-C: [CH]=O + [c]1cn[nH]c1 | 4.620
C-H: O=[C]c1cn[nH]c1 + [H] | 3.902
C-H: O=Cc1[c]n[nH]c1 + [H] | 5.155
N-H: O=CC1=C[N]N=C1 + [H] | 4.845
C-H: O=Cc1[c][nH]nc1 + [H] | 5.199